Calculated bond dissociation enthalpy by substituent (isolated molecules, 298.15 K, machine-learned potential, ±2 kJ/mol):

| substituent | molecule | product | bond dissociation enthalpy (kJ/mol) |
| --- | --- | --- | --- |
| formyl | NC(=O)CO[SiH2]C=O | NC(=O)C[O] + O=C[SiH2] | 468 |
| cyclopropyl | NC(=O)CO[SiH2]C1CC1 | NC(=O)C[O] + [SiH2]C1CC1 | 485 |
| acetoxy | CC(=O)O[SiH2]OCC(N)=O | CC(=O)O[SiH2] + NC(=O)C[O] | 508 |
| hydroxy | NC(=O)CO[SiH2]O | NC(=O)C[O] + O[SiH2] | 508 |
| trifluoromethoxy | NC(=O)CO[SiH2]OC(F)(F)F | NC(=O)C[O] + FC(F)(F)O[SiH2] | 509 |